Conformers (calculated, gas phase, atoms numbered as in the SMILES, hydrogens last, from a machine-learned potential, ±0.4 kJ/mol):

**NC[C@H]1C[C@](NN)(N(CO)C(=O)N[C@]2(F)CC[C@@H](F)[C@@H]2O)[C@@H]1Br**

{"conformer": "1", "shape": "H24-N1-C2-C3 64°; N1-C2-C3-C4 -173°; C4-C5-N6-N7 -75°; C5-N6-N7-H32 154°; C4-C5-N8-C9 18°; hydrogen bond N6-H···O12 2.20 Å; hydrogen bond N13-H···O10 2.11 Å; hydrogen bond O21-H···O12 2.00 Å", "energy_above_the_lowest_kj_per_mol": 0.0}
{"conformer": "2", "shape": "H24-N1-C2-C3 65°; N1-C2-C3-C4 -171°; C4-C5-N6-N7 -61°; C5-N6-N7-H32 166°; C4-C5-N8-C9 37°; hydrogen bond N7-H···O10 2.20 Å; hydrogen bond O10-H···O12 2.03 Å", "energy_above_the_lowest_kj_per_mol": 29.5}

**N#Cc1cnc(NCO)c2ccc(C#Cc3ccccc3)cc12**

{"conformer": "1", "shape": "N5-C6-N7-C8 -5°; C6-N7-C8-O9 -64°; N7-C8-O9-H28 70°; hydrogen bond O9-H···N5 2.29 Å", "energy_above_the_lowest_kj_per_mol": 0.0}
{"conformer": "2", "shape": "N5-C6-N7-C8 -5°; C6-N7-C8-O9 -64°; N7-C8-O9-H28 69°; hydrogen bond O9-H···N5 2.26 Å", "energy_above_the_lowest_kj_per_mol": 3.1}
{"conformer": "3", "shape": "N5-C6-N7-C8 5°; C6-N7-C8-O9 64°; N7-C8-O9-H28 -70°; hydrogen bond O9-H···N5 2.28 Å", "energy_above_the_lowest_kj_per_mol": 3.5}
{"conformer": "4", "shape": "N5-C6-N7-C8 -7°; C6-N7-C8-O9 161°; N7-C8-O9-H28 -69°", "energy_above_the_lowest_kj_per_mol": 16.7}
{"conformer": "5", "shape": "N5-C6-N7-C8 -8°; C6-N7-C8-O9 169°; N7-C8-O9-H28 -70°", "energy_above_the_lowest_kj_per_mol": 16.8}

**C=CC[C@H](C=C)N/C=C/c1ccc(OC)cc1**

{"conformer": "1", "shape": "C1-C2-C3-C4 -117°; C2-C3-C4-C5 -74°; C3-C4-C5-C6 114°; C3-C4-N7-C8 -81°; C4-N7-C8-C9 10°", "energy_above_the_lowest_kj_per_mol": 0.0}
{"conformer": "2", "shape": "C1-C2-C3-C4 117°; C2-C3-C4-C5 -71°; C3-C4-C5-C6 -138°; C3-C4-N7-C8 -70°; C4-N7-C8-C9 -13°", "energy_above_the_lowest_kj_per_mol": 0.1}
{"conformer": "3", "shape": "C1-C2-C3-C4 -108°; C2-C3-C4-C5 -175°; C3-C4-C5-C6 1°; C3-C4-N7-C8 64°; C4-N7-C8-C9 -143°", "energy_above_the_lowest_kj_per_mol": 0.4}
{"conformer": "4", "shape": "C1-C2-C3-C4 124°; C2-C3-C4-C5 -168°; C3-C4-C5-C6 -119°; C3-C4-N7-C8 -162°; C4-N7-C8-C9 6°", "energy_above_the_lowest_kj_per_mol": 0.6}
{"conformer": "5", "shape": "C1-C2-C3-C4 120°; C2-C3-C4-C5 -62°; C3-C4-C5-C6 -119°; C3-C4-N7-C8 -163°; C4-N7-C8-C9 7°", "energy_above_the_lowest_kj_per_mol": 1.5}

**C=CC[C@H](C=C)N/C=C\c1ccc(OC)cc1**

{"conformer": "1", "shape": "C1-C2-C3-C4 -111°; C2-C3-C4-C5 -57°; C3-C4-C5-C6 -116°; C3-C4-N7-C8 -166°; C4-N7-C8-C9 -153°", "energy_above_the_lowest_kj_per_mol": 0.0}
{"conformer": "2", "shape": "C1-C2-C3-C4 -11°; C2-C3-C4-C5 -69°; C3-C4-C5-C6 -123°; C3-C4-N7-C8 -162°; C4-N7-C8-C9 -151°", "energy_above_the_lowest_kj_per_mol": 3.9}
{"conformer": "3", "shape": "C1-C2-C3-C4 121°; C2-C3-C4-C5 -173°; C3-C4-C5-C6 -4°; C3-C4-N7-C8 -158°; C4-N7-C8-C9 -143°", "energy_above_the_lowest_kj_per_mol": 5.8}
{"conformer": "4", "shape": "C1-C2-C3-C4 -109°; C2-C3-C4-C5 68°; C3-C4-C5-C6 122°; C3-C4-N7-C8 -167°; C4-N7-C8-C9 -146°", "energy_above_the_lowest_kj_per_mol": 6.3}
{"conformer": "5", "shape": "C1-C2-C3-C4 -124°; C2-C3-C4-C5 63°; C3-C4-C5-C6 -114°; C3-C4-N7-C8 -71°; C4-N7-C8-C9 -155°", "energy_above_the_lowest_kj_per_mol": 6.7}

**O=C(Cc1ccc([N+](=O)[O-])cc1)/N=C/[C@H]1CO1**

{"conformer": "1", "shape": "O1-C2-C3-C4 -110°; C2-C3-C4-C5 80°; C6-C7-N8-O9 -1°; O1-C2-N13-C14 60°; N13-C14-C15-C16 148°", "energy_above_the_lowest_kj_per_mol": 0.0}
{"conformer": "2", "shape": "O1-C2-C3-C4 -115°; C2-C3-C4-C5 -87°; C6-C7-N8-O9 -179°; O1-C2-N13-C14 54°; N13-C14-C15-C16 148°", "energy_above_the_lowest_kj_per_mol": 0.2}
{"conformer": "3", "shape": "O1-C2-C3-C4 96°; C2-C3-C4-C5 -85°; C6-C7-N8-O9 -1°; O1-C2-N13-C14 45°; N13-C14-C15-C16 146°", "energy_above_the_lowest_kj_per_mol": 1.5}
{"conformer": "4", "shape": "O1-C2-C3-C4 95°; C2-C3-C4-C5 108°; C6-C7-N8-O9 -1°; O1-C2-N13-C14 46°; N13-C14-C15-C16 146°", "energy_above_the_lowest_kj_per_mol": 1.6}
{"conformer": "5", "shape": "O1-C2-C3-C4 -11°; C2-C3-C4-C5 -107°; C6-C7-N8-O9 -179°; O1-C2-N13-C14 52°; N13-C14-C15-C16 148°", "energy_above_the_lowest_kj_per_mol": 1.8}

**O=C(Cc1ccc([N+](=O)[O-])cc1)/N=C\[C@H]1CO1**

{"conformer": "1", "shape": "O1-C2-C3-C4 -110°; C2-C3-C4-C5 -96°; C6-C7-N8-O9 2°; O1-C2-N13-C14 79°; N13-C14-C15-C16 137°", "energy_above_the_lowest_kj_per_mol": 0.0}
{"conformer": "2", "shape": "O1-C2-C3-C4 106°; C2-C3-C4-C5 93°; C6-C7-N8-O9 180°; O1-C2-N13-C14 -79°; N13-C14-C15-C16 153°", "energy_above_the_lowest_kj_per_mol": 0.1}
{"conformer": "3", "shape": "O1-C2-C3-C4 16°; C2-C3-C4-C5 -66°; C6-C7-N8-O9 0°; O1-C2-N13-C14 -63°; N13-C14-C15-C16 143°", "energy_above_the_lowest_kj_per_mol": 6.5}
{"conformer": "4", "shape": "O1-C2-C3-C4 17°; C2-C3-C4-C5 94°; C6-C7-N8-O9 0°; O1-C2-N13-C14 -80°; N13-C14-C15-C16 -87°", "energy_above_the_lowest_kj_per_mol": 9.9}